Computed acidities (gas phase, 298.15 K, ±0.03 eV):

CC[Si](C)(C)CC(=O)c1cc(C)cc(SC)c1:

ion formed: atom; deprotonation enthalpy (eV)
CC[Si](C)(C)[CH-]C(=O)c1cc(C)cc(SC)c1: C; 15.234

CC[Si](C)(C)c1cc[nH]n1:

CC[Si](C)(C)c1cc[n-]n1: N; 15.137

CC[Si](C)(CC(=O)C1CCCCC1)c1ccccc1Cl:

CC[Si](C)([CH-]C(=O)C1CCCCC1)c1ccccc1Cl: C; 15.266
CC[Si](C)(CC(=O)[C-]1CCCCC1)c1ccccc1Cl: C; 15.736

CC[Si](C)(COC(F)(F)F)c1cc(NC)c(Cl)cc1S:

CC[Si](C)(COC(F)(F)F)c1cc(NC)c(Cl)cc1[S-]: S; 14.158
CC[Si](C)(COC(F)(F)F)c1cc([N-]C)c(Cl)cc1S: N; 15.114

CCc1[nH]c(NN)c(Oc2cc3ccc(F)cc3nn2)c1F:

CCc1[n-]c(NN)c(Oc2cc3ccc(F)cc3nn2)c1F: N; 14.613
CCc1[nH]c([N-]N)c(Oc2cc3ccc(F)cc3nn2)c1F: N; 15.242
CCc1[nH]c(N[NH-])c(Oc2cc3ccc(F)cc3nn2)c1F: N; 15.567